**Conformers, computed (gas phase, atoms numbered as in the SMILES, hydrogens last, machine-learned potential, ±0.4 kJ/mol)**

CC(=O)OC[C@](N)(O)CN

conformer	shape	ΔE (kJ/mol)
1	C1-C2-O4-C5 180°; C2-O4-C5-C6 -98°; O4-C5-C6-N7 -57°; C5-C6-N7-H16 -79°; C5-C6-O8-H18 -87°; hydrogen bond O8-H···N10 2.13 Å; hydrogen bond N10-H···O3 2.23 Å	0.0
2	C1-C2-O4-C5 -171°; C2-O4-C5-C6 100°; O4-C5-C6-N7 65°; C5-C6-N7-H16 -169°; C5-C6-O8-H18 -82°; hydrogen bond O8-H···N10 2.13 Å	1.1
3	C1-C2-O4-C5 -179°; C2-O4-C5-C6 -102°; O4-C5-C6-N7 -58°; C5-C6-N7-H16 39°; C5-C6-O8-H18 92°	1.1
4	C1-C2-O4-C5 180°; C2-O4-C5-C6 175°; O4-C5-C6-N7 57°; C5-C6-N7-H16 -56°; C5-C6-O8-H18 -85°; hydrogen bond O8-H···N10 2.12 Å	3.0
5	C1-C2-O4-C5 180°; C2-O4-C5-C6 100°; O4-C5-C6-N7 173°; C5-C6-N7-H16 76°; C5-C6-O8-H18 64°; hydrogen bond N10-H···O3 2.14 Å	3.8

CCN(C=O)Cc1ccc(OC)cc1

conformer	shape	ΔE (kJ/mol)
1	C1-C2-N3-C4 115°; C2-N3-C4-O5 175°; C2-N3-C6-C7 -68°; N3-C6-C7-C8 117°; C9-C10-O11-C12 0°	0.0
2	C1-C2-N3-C4 90°; C2-N3-C4-O5 2°; C2-N3-C6-C7 -66°; N3-C6-C7-C8 -51°; C9-C10-O11-C12 -180°	0.9
3	C1-C2-N3-C4 -81°; C2-N3-C4-O5 0°; C2-N3-C6-C7 -65°; N3-C6-C7-C8 -65°; C9-C10-O11-C12 -179°	1.5
4	C1-C2-N3-C4 -81°; C2-N3-C4-O5 0°; C2-N3-C6-C7 -65°; N3-C6-C7-C8 -65°; C9-C10-O11-C12 0°	2.1